Tautomeric equilibria (computed, gas phase, 298.15 K, machine-learned potential, ±0.4 kcal/mol)

tautomer A: tautomer B | ΔH (A to B) (kcal/mol) | ΔG (A to B) (kcal/mol) | B at equilibrium (%)
CCCC#CC(C)=O: C=C(O)C#CCCC | 10.3 | 10.8 | <1